Effects of one substituent (computed, isolated molecules, 298.15 K, ±0.03 eV):

Bond dissociation enthalpy

substituent: molecule, product, bond dissociation enthalpy (eV)
tert-butyl: CCCNS(=O)(=O)c1cccc(C(C)(C)C)c1, CCCNS(=O)(=O)c1[c]c(C(C)(C)C)ccc1 + [H], 4.890
dimethylamino: CCCNS(=O)(=O)c1cccc(N(C)C)c1, CCCNS(=O)(=O)c1[c]c(N(C)C)ccc1 + [H], 4.893
acetyl: CCCNS(=O)(=O)c1cccc(C(C)=O)c1, CCCNS(=O)(=O)c1[c]c(C(C)=O)ccc1 + [H], 4.915
isopropyl: CCCNS(=O)(=O)c1cccc(C(C)C)c1, CCCNS(=O)(=O)c1[c]c(C(C)C)ccc1 + [H], 4.918
vinyl: C=Cc1cccc(S(=O)(=O)NCCC)c1, C=Cc1[c]c(S(=O)(=O)NCCC)ccc1 + [H], 4.928
ethyl: CCCNS(=O)(=O)c1cccc(CC)c1, CCCNS(=O)(=O)c1[c]c(CC)ccc1 + [H], 4.943
aminomethyl: CCCNS(=O)(=O)c1cccc(CN)c1, CCCNS(=O)(=O)c1[c]c(CN)ccc1 + [H], 4.944
amino: CCCNS(=O)(=O)c1cccc(N)c1, CCCNS(=O)(=O)c1[c]c(N)ccc1 + [H], 4.982
methylsulfonyl: CCCNS(=O)(=O)c1cccc(S(C)(=O)=O)c1, CCCNS(=O)(=O)c1[c]c(S(C)(=O)=O)ccc1 + [H], 4.991
carboxy: CCCNS(=O)(=O)c1cccc(C(=O)O)c1, CCCNS(=O)(=O)c1[c]c(C(=O)O)ccc1 + [H], 4.995
ethynyl: C#Cc1cccc(S(=O)(=O)NCCC)c1, C#Cc1[c]c(S(=O)(=O)NCCC)ccc1 + [H], 5.006
trifluoromethyl: CCCNS(=O)(=O)c1cccc(C(F)(F)F)c1, CCCNS(=O)(=O)c1[c]c(C(F)(F)F)ccc1 + [H], 5.009

substituent: molecule, product, bond dissociation enthalpy (eV)
2-thienyl: Nc1ccc(C(O)Cc2cccs2)cc1, Nc1ccc(C(O)[CH]c2cccs2)cc1 + [H], 3.842
formyl: Nc1ccc(C(O)CC=O)cc1, Nc1ccc(C(O)[CH]C=O)cc1 + [H], 4.026
trimethylsilyl: C[Si](C)(C)CC(O)c1ccc(N)cc1, C[Si](C)(C)[CH]C(O)c1ccc(N)cc1 + [H], 4.271
methyl: CCC(O)c1ccc(N)cc1, C[CH]C(O)c1ccc(N)cc1 + [H], 4.335
allyl: C=CCCC(O)c1ccc(N)cc1, C=CC[CH]C(O)c1ccc(N)cc1 + [H], 4.358
trifluoromethoxy: Nc1ccc(C(O)COC(F)(F)F)cc1, Nc1ccc(C(O)[CH]OC(F)(F)F)cc1 + [H], 4.380
H: CC(O)c1ccc(N)cc1, [CH2]C(O)c1ccc(N)cc1 + [H], 4.468

Esterification with methanol with CO

substituent: molecule, product, reaction enthalpy (eV)
mercapto: CC(CS)C(=O)O, COC(=O)C(C)CS + O, -0.251
2-oxopropyl: CC(=O)CCC(C)C(=O)O, COC(=O)C(C)CCC(C)=O + O, -0.233
cyclopropyl: CC(CC1CC1)C(=O)O, COC(=O)C(C)CC1CC1 + O, -0.232
chloro: CC(CCl)C(=O)O, COC(=O)C(C)CCl + O, -0.225
methoxycarbonyl: COC(=O)CC(C)C(=O)O, COC(=O)CC(C)C(=O)OC + O, -0.221
fluoro: CC(CF)C(=O)O, COC(=O)C(C)CF + O, -0.220
acetamido: CC(=O)NCC(C)C(=O)O, COC(=O)C(C)CNC(C)=O + O, -0.218
ethyl: CCCC(C)C(=O)O, CCCC(C)C(=O)OC + O, -0.216
dimethylphosphino: CC(CP(C)C)C(=O)O, COC(=O)C(C)CP(C)C + O, -0.215
H: CC(C)C(=O)O, COC(=O)C(C)C + O, -0.210